# Reaction enthalpies from bond strengths (computed, isolated molecules, 298.15 K, bond dissociation enthalpies in kcal/mol, from a machine-learned potential, ±0.5 kcal/mol)

CCCNc1cccc(CO)c1 + hydrogen chloride, Cl → CCCNc1ccc(Cl)c(CO)c1 + hydrogen, [H][H]: ΔH 14.3 kcal/mol
  broken: C-H in CCCNc1cccc(CO)c1 113.8, Cl-H in hydrogen chloride, Cl 103.0
  formed: C-Cl in CCCNc1ccc(Cl)c(CO)c1 98.4, H-H in hydrogen, [H][H] 104.1

ON=C(S)Cc1ccccc1 + methane, C → CC(Cc1ccccc1)=NO + hydrogen sulfide, S: ΔH 0.2 kcal/mol
  broken: C-S in ON=C(S)Cc1ccccc1 85.1, C-H in methane, C 104.7
  formed: C-C in CC(Cc1ccccc1)=NO 98.7, S-H in hydrogen sulfide, S 90.9

CSCOC(=O)CCl + hydrogen chloride, Cl → O=C(Cl)CCl + CSCO: ΔH 11.5 kcal/mol
  broken: C-O in CSCOC(=O)CCl 95.5, Cl-H in hydrogen chloride, Cl 103.0
  formed: C-Cl in O=C(Cl)CCl 82.4, O-H in CSCO 104.6